Relaxed molecules, calculated positions (Å). Atoms in the order of the SMILES, hydrogens last

**C=C/C=C(\C(=O)c1ccccc1)C(F)(F)F**

atom x y z
C1 -2.704 2.120 0.607
C2 -1.644 1.316 0.755
C3 -0.319 1.846 1.027
C4 0.798 1.117 1.174
C5 0.849 -0.386 1.127
O6 1.233 -0.997 2.103
C7 0.444 -1.086 -0.123
C8 0.230 -2.466 -0.063
C9 -0.132 -3.160 -1.206
C10 -0.268 -2.484 -2.418
C11 -0.042 -1.115 -2.483
C12 0.308 -0.413 -1.336
C13 2.101 1.786 1.508
F14 3.080 1.313 0.723
F15 2.049 3.109 1.321
F16 2.475 1.580 2.769
H17 -2.604 3.194 0.686
H18 -3.687 1.722 0.408
H19 -1.766 0.244 0.675
H20 -0.247 2.920 1.140
H21 0.353 -2.968 0.885
H22 -0.307 -4.225 -1.159
H23 -0.548 -3.028 -3.310
H24 -0.138 -0.594 -3.425
H25 0.484 0.653 -1.386

**N#C/C=C\[C@H]1C[C@H]1CN**

atom x y z
N1 -2.399 3.273 0.025
C2 -1.614 2.691 -0.598
C3 -0.643 1.974 -1.363
C4 -0.316 0.702 -1.084
C5 -0.897 -0.095 -0.002
C6 -1.027 -1.595 -0.179
C7 -0.035 -1.058 0.797
C8 1.447 -1.168 0.533
N9 2.261 -0.079 1.060
H10 -0.182 2.505 -2.181
H11 0.429 0.232 -1.714
H12 -1.689 0.393 0.550
H13 -0.638 -2.008 -1.099
H14 -1.930 -2.060 0.185
H15 -0.312 -1.119 1.842
H16 1.626 -1.239 -0.541
H17 1.815 -2.101 0.961
H18 1.900 0.810 0.737
H19 2.205 -0.059 2.069

**CS/C=C/[C@H](F)C=O**

atom x y z
C1 1.066 -2.464 1.761
S2 1.756 -1.101 0.806
C3 0.278 -0.350 0.264
C4 0.197 0.937 -0.080
C5 -1.041 1.542 -0.661
F6 -2.091 0.642 -0.633
C7 -0.784 1.910 -2.111
O8 -0.246 2.935 -2.437
H9 0.540 -2.098 2.638
H10 1.904 -3.080 2.077
H11 0.401 -3.062 1.144
H12 -0.586 -0.996 0.173
H13 1.046 1.604 0.010
H14 -1.342 2.438 -0.115
H15 -1.101 1.143 -2.838

**CC(=O)O[C@](N)(O)CCC#N**

atom x y z
C1 2.036 1.817 -1.064
C2 0.621 1.340 -1.098
O3 -0.309 1.920 -1.615
O4 0.497 0.164 -0.468
C5 -0.820 -0.409 -0.339
N6 -1.212 -0.890 -1.633
O7 -1.688 0.507 0.253
C8 -0.654 -1.570 0.623
C9 -0.365 -1.146 2.062
C10 0.931 -0.488 2.246
N11 1.953 0.026 2.414
H12 2.098 2.803 -1.509
H13 2.661 1.117 -1.614
H14 2.385 1.828 -0.034
H15 -2.120 -1.330 -1.561
H16 -1.293 -0.113 -2.276
H17 -1.750 1.258 -0.352
H18 -1.585 -2.137 0.618
H19 0.134 -2.210 0.234
H20 -1.140 -0.466 2.409
H21 -0.379 -2.025 2.704

**O=CC[C@H](COc1ccccc1)[C@H]1CO1**

atom x y z
O1 -1.622 1.096 2.536
C2 -2.593 1.352 1.863
C3 -2.697 1.091 0.388
C4 -1.443 0.488 -0.230
C5 -0.330 1.524 -0.321
O6 0.841 1.006 -0.929
C7 1.624 0.160 -0.197
C8 1.436 -0.122 1.155
C9 2.320 -0.992 1.793
C10 3.373 -1.577 1.107
C11 3.548 -1.287 -0.245
C12 2.680 -0.426 -0.895
C13 -1.751 -0.063 -1.595
C14 -1.225 -1.352 -2.028
O15 -2.592 -1.219 -1.606
H16 -3.488 1.799 2.330
H17 -2.983 2.029 -0.101
H18 -3.546 0.415 0.244
H19 -1.118 -0.341 0.401
H20 -0.642 2.340 -0.975
H21 -0.105 1.942 0.661
H22 0.620 0.311 1.715
H23 2.170 -1.208 2.842
H24 4.048 -2.250 1.614
H25 4.364 -1.734 -0.795
H26 2.802 -0.187 -1.943
H27 -2.003 0.668 -2.358
H28 -1.094 -1.552 -3.083
H29 -0.591 -1.909 -1.350

**CC#CC1=C[C@H]([C@H]2CO2)C1**

atom x y z
C1 -0.630 1.542 -4.360
C2 -0.394 1.164 -2.972
C3 -0.191 0.850 -1.821
C4 -0.008 0.485 -0.466
C5 1.058 0.163 0.293
C6 0.240 -0.044 1.552
C7 0.227 -1.438 2.092
C8 0.987 -1.807 3.284
O9 -0.431 -1.623 3.349
C10 -0.998 0.338 0.676
H11 0.293 1.493 -4.935
H12 -1.357 0.876 -4.820
H13 -1.016 2.559 -4.420
H14 2.115 0.081 0.084
H15 0.440 0.659 2.362
H16 0.010 -2.216 1.366
H17 1.566 -1.047 3.793
H18 1.320 -2.829 3.416
H19 -1.502 1.256 0.971
H20 -1.731 -0.459 0.558

**OCCOCOCCc1ccccc1**

atom x y z
O1 0.388 -0.905 -3.222
C2 -0.596 -1.873 -2.936
C3 -2.019 -1.364 -3.050
O4 -2.459 -0.595 -1.933
C5 -2.101 0.749 -1.943
O6 -0.769 0.986 -1.550
C7 -0.527 0.669 -0.182
C8 0.915 1.020 0.133
C9 1.238 0.698 1.565
C10 0.958 1.612 2.580
C11 1.214 1.299 3.911
C12 1.756 0.062 4.243
C13 2.039 -0.857 3.240
C14 1.780 -0.540 1.911
H15 0.216 -0.142 -2.653
H16 -0.458 -2.306 -1.938
H17 -0.463 -2.670 -3.667
H18 -2.127 -0.778 -3.968
H19 -2.699 -2.214 -3.093
H20 -2.779 1.247 -1.249
H21 -2.185 1.170 -2.946
H22 -0.713 -0.392 -0.003
H23 -1.211 1.244 0.450
H24 1.568 0.459 -0.537
H25 1.071 2.081 -0.067
H26 0.541 2.579 2.325
H27 0.995 2.021 4.685
H28 1.957 -0.182 5.277
H29 2.465 -1.818 3.490
H30 2.008 -1.256 1.131

**CO[P@](C)(=O)OCOC(C)=O**

atom x y z
C1 0.501 0.216 3.630
O2 -0.581 0.197 2.685
P3 -0.388 -0.616 1.351
C4 -1.983 -0.440 0.585
O5 0.127 -1.978 1.473
O6 0.603 0.345 0.530
C7 1.421 -0.218 -0.468
O8 0.689 -0.368 -1.671
C9 0.635 0.734 -2.470
C10 -0.229 0.472 -3.664
O11 1.207 1.758 -2.224
H12 1.320 0.816 3.240
H13 0.839 -0.797 3.831
H14 0.109 0.668 4.534
H15 -2.723 -0.979 1.169
H16 -2.256 0.610 0.517
H17 -1.925 -0.872 -0.412
H18 1.731 -1.218 -0.183
H19 2.248 0.464 -0.619
H20 -0.127 1.288 -4.369
H21 -1.266 0.394 -3.340
H22 0.046 -0.474 -4.125